**Computed geometry (isolated molecules, Å, at the energy minimum)**

COC(=O)n1cnc2c1[C@H](S(=O)(=O)[C@@H]1CCCCN1)CCN2, C13H20N4O4S

42
COC(=O)n1cnc2c1[C@H](S(=O)(=O)[C@@H]1CCCCN1)CCN2
O -0.5617 3.7521 1.4495
C -0.5662 0.2653 2.2606
H 2.4967 -1.2268 -4.5964
H -0.4520 5.6456 0.7788
H 1.0427 -0.3420 0.9647
H -0.9910 -3.3648 3.2342
H 0.7195 -2.4685 -1.5706
C -0.0353 4.6864 0.4973
C -1.4042 2.0130 3.3433
O 0.6101 2.1366 0.4005
N 1.2372 -1.6050 -1.4333
H 0.3448 -2.8080 1.2564
H -1.9540 -2.4085 2.0965
C -1.1042 -2.3799 2.7856
C 0.6943 -0.2150 -3.9493
H 2.9284 -2.3495 -2.3849
H 1.1861 -2.3035 -4.1306
C -1.2148 -0.1053 3.3998
O -1.4374 -2.0945 -0.4010
C -0.1439 2.5009 1.2656
H 0.2352 -0.1678 -4.9368
H -1.6399 3.0398 3.5545
H -0.3469 4.4098 -0.5057
C 1.6911 -1.3677 -3.8737
H -1.0518 0.5066 -2.8705
H 1.2248 0.7298 -3.7983
C 2.2687 -1.4868 -2.4672
N -0.6835 1.6588 2.2244
O -1.8460 0.3511 -0.2704
N -1.7296 0.9837 4.0733
N -1.3085 -1.4040 3.8559
H 1.0495 4.7054 0.5499
C 0.2944 -0.5028 -1.5219
H 2.8639 -0.5995 -2.2361
C 0.0601 -0.6672 1.3040
H 0.8028 0.4260 -1.2505
C 0.1564 -2.0347 1.9963
H 1.0061 -1.9955 2.6797
H -0.9925 -1.2457 -3.0682
S -0.9282 -0.7541 -0.2404
H -2.1347 -1.5578 4.4130
C -0.3866 -0.3559 -2.8781

Rotational constants (GHz): 0.392, 0.221, 0.160

COC(=O)n1cnc2ccccc21, C9H8N2O2

21
COC(=O)n1cnc2ccccc21
H -1.7395 -2.3627 -2.6498
H 0.0987 1.8993 2.0207
C -0.4204 1.2738 1.3162
C 1.6650 0.2583 0.4001
C -1.8930 0.2712 0.1390
O 2.2730 1.0440 1.2922
C -1.7635 -1.6221 -1.8634
N -1.7014 1.2120 1.1539
C -3.0013 -1.1272 -1.4285
C 3.7031 0.9294 1.2850
H 3.9981 -0.0875 1.5263
H 4.0950 1.1989 0.3087
H 0.3895 -1.5627 -1.6417
C -3.0844 -0.1755 -0.4234
C -0.5652 -1.1870 -1.3122
C -0.6653 -0.2336 -0.3065
H -3.9064 -1.4971 -1.8884
H 4.0478 1.6214 2.0436
O 2.2124 -0.4929 -0.3601
H -4.0317 0.2129 -0.0802
N 0.2898 0.4272 0.4684

Rotational constants (GHz): 2.024, 0.553, 0.436

COC(=O)n1cncc1C(=O)[C@H]1CCC[C@H]2CCCCC[C@@H]21, C17H24N2O3

46
COC(=O)n1cncc1C(=O)[C@H]1CCC[C@H]2CCCCC[C@@H]21
C 0.1277 3.3165 0.9745
H 2.5900 -1.2501 0.7978
H -1.3357 -1.0893 1.5048
C -4.9695 1.3655 0.4863
O -3.6273 1.8064 0.7411
H -5.0132 0.3517 0.8645
H -5.1676 1.3891 -0.5811
H 1.2071 1.0855 -1.3498
C 1.0233 -2.4782 1.5766
C 2.2528 -2.9014 -0.5270
H 1.0097 0.8100 1.1691
H 1.1581 3.0578 1.1459
C 1.5982 -0.4691 -2.7453
C -0.8232 1.0913 0.1051
H -0.8832 0.2025 2.6121
C -3.3546 3.0048 0.2573
H 1.4209 -3.5775 -0.7547
H -0.0059 -1.2777 -0.7830
H 1.7158 -3.1742 2.0553
C -1.5636 4.5829 0.7260
H 3.7009 -1.7802 -1.6938
C -0.8916 2.4768 0.6001
N -1.9886 3.3157 0.4315
H 2.2377 -2.1674 -3.8829
H 2.9694 -3.4908 0.0516
H 1.3018 -0.9193 3.0347
H 3.3683 -3.3960 -2.2668
H 2.3416 0.0900 -3.3181
C -0.4856 -0.5301 1.9065
C 1.8871 -1.9659 -2.8697
C 0.2113 0.1905 0.7461
N -0.2990 4.6214 1.0528
H -5.6764 2.0060 1.0059
H -2.2484 5.4129 0.7061
O -1.5774 0.6983 -0.7640
H 0.9589 -2.5317 -2.7549
H 2.6350 0.1655 -0.9627
H -0.0257 -2.0088 3.4043
H 0.1941 -3.0791 1.1874
C 1.6049 0.0678 -1.3176
C 0.8237 -0.7623 -0.2868
O -4.1322 3.7827 -0.2191
C 1.7267 -1.8009 0.3989
C 2.8958 -2.5026 -1.8543
H 0.6298 -0.2529 -3.2007
C 0.4782 -1.4858 2.5902

Rotational constants (GHz): 0.499, 0.158, 0.152

COC(=O)n1cncc1C(F)F, C6H6F2N2O2

18
COC(=O)n1cncc1C(F)F
H -2.7767 -2.3333 0.1899
C 2.8117 1.4443 -0.5945
C -2.1217 0.4382 1.0638
C 0.1791 -1.7477 -0.7519
F -1.5778 0.5733 2.3027
O 1.9114 0.3239 -0.5969
O 0.3237 1.6756 0.2636
H 3.7328 1.0686 -1.0220
H -2.1089 1.4139 0.5884
C -1.8227 -1.8851 -0.0187
H 1.1349 -1.9348 -1.2061
H 2.9687 1.7900 0.4228
N -0.8211 -2.5741 -0.6798
C 0.6992 0.6075 -0.1320
H 2.4047 2.2516 -1.1958
N -0.1116 -0.5304 -0.1705
C -1.4162 -0.6288 0.3032
F -3.4095 0.0471 1.2338

Rotational constants (GHz): 1.484, 0.733, 0.518

COC(=O)n1cncc1[C@H](N)N(/C=N/O)C1CCCC1, C12H19N5O3

39
COC(=O)n1cncc1[C@H](N)N(/C=N/O)C1CCCC1
H 0.8461 1.8813 1.2745
C 2.9250 -1.4921 1.7157
C -1.7621 -0.1565 -0.5727
H -1.5104 -2.2003 3.7630
C 0.5852 -1.3318 2.3825
C 1.4875 -1.6607 0.0282
O 0.7884 -0.8535 3.4646
C 0.1661 2.0368 0.4382
H 1.4061 3.5636 -0.4563
H -0.3844 -1.8116 -2.6557
H -0.6762 1.1895 -2.5904
H -1.7885 -0.5944 3.0582
H -0.1393 3.8775 -2.3658
C 0.2163 -1.5317 -0.7475
H -2.2135 0.8206 -0.4235
O -0.5575 -1.8456 1.9532
C 0.3456 3.3716 -0.2778
N -0.4052 -0.2380 -0.4279
H 1.0429 -1.0179 -2.5427
H -4.3070 -1.5668 -1.0992
C 0.0731 1.7196 -2.0034
H 3.2572 -1.3706 2.7317
H -1.4503 3.1555 -1.4424
H 3.1122 -2.0059 -1.3917
N 1.5836 -1.4465 1.4029
C 0.3677 0.9818 -0.6648
N 0.4901 -1.7690 -2.1493
N 3.6636 -1.7201 0.6706
H -0.8517 1.9689 0.8280
H -0.0557 4.2131 0.2839
H -2.5287 -2.0309 2.2987
O -3.8579 -0.7751 -0.7987
H -0.5009 -2.2820 -0.4268
H 1.4102 0.6663 -0.6526
H 0.9818 1.7696 -2.6051
C 2.7746 -1.8205 -0.3879
C -1.6697 -1.6521 2.8390
N -2.4935 -1.1748 -0.8442
C -0.3706 3.1327 -1.6068

Rotational constants (GHz): 0.400, 0.301, 0.255

COC(=O)n1cncn1, C4H5N3O2

14
COC(=O)n1cncn1
O 0.5149 0.0467 -1.3425
H -0.2910 1.2323 -2.8453
C -0.8587 -0.0423 1.9288
C 0.1333 0.2413 -2.7142
H -0.5948 -0.5088 -3.0081
O -1.6446 0.3409 -0.7555
C 1.1149 -0.4267 2.5004
H 1.0504 0.1342 -3.2794
N -0.0616 -0.0708 0.8278
N 1.2255 -0.3210 1.1967
N -0.1497 -0.2633 3.0041
H -1.9163 0.1393 1.8634
C -0.4921 0.1281 -0.4968
H 1.9697 -0.6300 3.1205

Rotational constants (GHz): 4.850, 1.147, 0.933